**Computed interaction energies (isolated molecules, molecules kept rigid in the shapes that they have in contact, zero with the same shapes far apart, machine-learned potential, ±0.004 eV)**

**O=CCBr and CCO, O···H**

distance (Å),energy (eV)
1.61,-0.053
1.81,-0.207
2.01,-0.239
2.21,-0.222
2.41,-0.190
2.71,-0.140
3.01,-0.102
3.51,-0.061
4.01,-0.038
5.01,-0.017
6.01,-0.009
8.01,-0.004

**C[C@@H](S)Br and CCl, Br···Cl**

distance (Å),energy (eV)
3.67,-0.121
3.87,-0.167
4.07,-0.179
4.27,-0.171
4.47,-0.154
4.77,-0.124
5.07,-0.096
5.57,-0.060
6.07,-0.037
7.07,-0.015
8.07,-0.007
10.07,-0.002

**O=C/C=C/Cl and c1ccccc1, Cl···C**

distance (Å),energy (eV)
3.34,-0.112
3.54,-0.191
3.74,-0.209
3.94,-0.199
4.14,-0.177
4.44,-0.140
4.74,-0.108
5.24,-0.069
5.74,-0.045
6.74,-0.022
7.74,-0.012
9.74,-0.004